A distorted molecule: calculated positions (Å) and forces (eV/Å, ±0.009); atoms in the order of the SMILES, hydrogens last

## CC(=O)C[C@@H](CC=O)COC(F)(F)F

Energy above the relaxed shape: 0.29 eV

atom x y z Fx Fy Fz
C1 0.28 -3.28 0.81 0.01 0.02 0.02
C2 0.09 -2.12 -0.13 -0.03 -0.02 0.04
O3 0.34 -2.21 -1.31 0.01 0.02 -0.04
C4 -0.43 -0.84 0.48 0.02 -0.02 -0.01
C5 -0.63 0.29 -0.51 0.04 0.01 0.06
C6 -1.47 1.41 0.08 0.00 0.00 0.03
C7 -2.92 1.07 0.28 -0.05 -0.06 -0.01
O8 -3.41 0.01 -0.02 0.04 0.05 0.01
C9 0.70 0.83 -1.02 0.00 -0.06 -0.13
O10 1.37 1.41 0.12 0.56 0.37 0.40
C11 2.58 1.93 -0.14 0.75 0.82 1.74
F12 2.53 2.92 -1.05 0.17 -0.17 0.63
F13 3.44 1.03 -0.61 -0.10 0.42 0.49
F14 3.12 2.48 1.09 -1.39 -1.42 -3.18
H15 0.94 -3.00 1.63 -0.01 0.00 -0.02
H16 -0.68 -3.55 1.26 0.00 0.00 0.00
H17 0.68 -4.13 0.28 0.01 0.00 -0.01
H18 -1.38 -1.09 0.96 -0.02 0.00 0.00
H19 0.24 -0.54 1.29 0.00 0.00 0.01
H20 -1.15 -0.11 -1.39 0.00 0.00 -0.02
H21 -1.44 2.30 -0.56 0.00 0.02 -0.01
H22 -1.07 1.75 1.04 0.00 0.00 -0.01
H23 -3.53 1.87 0.72 0.01 0.00 0.00
H24 1.31 0.03 -1.43 -0.01 0.01 0.01
H25 0.54 1.60 -1.77 0.00 0.00 0.01